# Computed conformers (gas phase, atoms numbered as in the SMILES, hydrogens last, from a machine-learned potential, ±0.1 kcal/mol)

## CC(C)[C@@H]1N[C@@H]1CN

conformer: shape | energy above the lowest (kcal/mol)
1: C1-C2-C4-N5 -81°; N5-C6-C7-N8 73°; C6-C7-N8-H21 61° | 0.00
2: C1-C2-C4-N5 -72°; N5-C6-C7-N8 -161°; C6-C7-N8-H21 -173° | 0.58
3: C1-C2-C4-N5 158°; N5-C6-C7-N8 76°; C6-C7-N8-H21 60° | 2.35
4: C1-C2-C4-N5 -68°; N5-C6-C7-N8 -161°; C6-C7-N8-H21 69° | 2.54
5: C1-C2-C4-N5 159°; N5-C6-C7-N8 35°; C6-C7-N8-H21 60° | 3.15

## CC(C)[C@@H]1N[C@H]1CN

1: C1-C2-C4-N5 160°; N5-C6-C7-N8 -77°; C6-C7-N8-H21 180° | 0.00
2: C1-C2-C4-N5 161°; N5-C6-C7-N8 -73°; C6-C7-N8-H21 54° | 0.31
3: C1-C2-C4-N5 159°; N5-C6-C7-N8 157°; C6-C7-N8-H21 -66° | 0.75
4: C1-C2-C4-N5 -79°; N5-C6-C7-N8 -82°; C6-C7-N8-H21 177° | 0.96
5: C1-C2-C4-N5 160°; N5-C6-C7-N8 155°; C6-C7-N8-H21 63° | 1.00

## CC(C)[C@@H]1N[C@H]1CO

1: C1-C2-C4-N5 159°; N5-C6-C7-O8 32°; C6-C7-O8-H21 -41°; hydrogen bond O8-H···N5 2.15 Å | 0.00
2: C1-C2-C4-N5 162°; N5-C6-C7-O8 -69°; C6-C7-O8-H21 55° | 0.77
3: C1-C2-C4-N5 45°; N5-C6-C7-O8 32°; C6-C7-O8-H21 -40°; hydrogen bond O8-H···N5 2.15 Å | 1.29
4: C1-C2-C4-N5 -74°; N5-C6-C7-O8 32°; C6-C7-O8-H21 -40°; hydrogen bond O8-H···N5 2.14 Å | 1.39
5: C1-C2-C4-N5 158°; N5-C6-C7-O8 40°; C6-C7-O8-H21 77° | 2.01

## CC(C)[C@@H]1N[C@H]1Cl

conformer: shape; energy above the lowest (kcal/mol)
1: C1-C2-C4-N5 -78°; 0.00
2: C1-C2-C4-N5 166°; 0.87
3: C1-C2-C4-N5 161°; 1.21
4: C1-C2-C4-N5 44°; 2.35
5: C1-C2-C4-N5 -73°; 2.40

## CC(C)[C@@H]1N[C@@H]1F

1: C1-C2-C4-N5 -82°; 0.00
2: C1-C2-C4-N5 159°; 1.65
3: C1-C2-C4-N5 25°; 2.11
4: C1-C2-C4-N5 -83°; 2.26
5: C1-C2-C4-N5 17°; 4.07

## CC(C)[C@@H]1N[C@H]1F

1: C1-C2-C4-N5 160°; 0.00
2: C1-C2-C4-N5 49°; 0.67
3: C1-C2-C4-N5 164°; 0.87
4: C1-C2-C4-N5 51°; 1.25
5: C1-C2-C4-N5 170°; 1.26